Bond dissociation enthalpy by substituent, calculated (gas phase, 298.15 K, machine-learned potential, ±0.4 kcal/mol)

substituent: molecule, product, bond dissociation enthalpy (kcal/mol)
- dihydroxyboryl: OB(O)C1C=CC1, OB(O)C1C=[C]C1 + [H], 110.9
- trimethylsilyl: C[Si](C)(C)C1C=CC1, C[Si](C)(C)C1C=[C]C1 + [H], 111.0
- isopropenyl: C=C(C)C1C=CC1, C=C(C)C1C=[C]C1 + [H], 111.1
- ethyl: CCC1C=CC1, CCC1C=[C]C1 + [H], 111.1
- benzyl: C1=CC(Cc2ccccc2)C1, [C]1=CC(Cc2ccccc2)C1 + [H], 111.2
- hydroxymethyl: OCC1C=CC1, OCC1C=[C]C1 + [H], 111.3
- hydroxy: OC1C=CC1, OC1C=[C]C1 + [H], 111.5
- methoxy: COC1C=CC1, COC1C=[C]C1 + [H], 111.6
- fluoromethyl: FCC1C=CC1, FCC1C=[C]C1 + [H], 111.6
- 4-fluorophenyl: Fc1ccc(C2C=CC2)cc1, Fc1ccc(C2C=[C]C2)cc1 + [H], 111.8
- 2-furyl: C1=CC(c2ccco2)C1, [C]1=CC(c2ccco2)C1 + [H], 111.8
- formyl: O=CC1C=CC1, O=CC1C=[C]C1 + [H], 111.9
- 4-pyridyl: C1=CC(c2ccncc2)C1, [C]1=CC(c2ccncc2)C1 + [H], 111.9
- 4-(trifluoromethyl)phenyl: FC(F)(F)c1ccc(C2C=CC2)cc1, FC(F)(F)c1ccc(C2C=[C]C2)cc1 + [H], 112.0
- fluoro: FC1C=CC1, FC1C=[C]C1 + [H], 112.0
- 2-thienyl: C1=CC(c2cccs2)C1, [C]1=CC(c2cccs2)C1 + [H], 112.1
- cyanomethyl: N#CCC1C=CC1, N#CCC1C=[C]C1 + [H], 112.1
- ethynyl: C#CC1C=CC1, C#CC1C=[C]C1 + [H], 112.3
- carboxy: O=C(O)C1C=CC1, O=C(O)C1C=[C]C1 + [H], 112.5
- trifluoromethoxy: FC(F)(F)OC1C=CC1, FC(F)(F)OC1C=[C]C1 + [H], 112.8

- vinyl: C=CCC(O)CCC, C=C[CH]C(O)CCC + [H], 87.6
- ethynyl: C#CCC(O)CCC, C#C[CH]C(O)CCC + [H], 91.3
- formyl: CCCC(O)CC=O, CCCC(O)[CH]C=O + [H], 92.7
- acetamido: CCCC(O)CNC(C)=O, CCCC(O)[CH]NC(C)=O + [H], 94.2
- hydroxy: CCCC(O)CO, CCCC(O)[CH]O + [H], 94.5
- cyano: CCCC(O)CC#N, CCCC(O)[CH]C#N + [H], 95.1
- methylthio: CCCC(O)CSC, CCCC(O)[CH]SC + [H], 95.5
- mercapto: CCCC(O)CS, CCCC(O)[CH]S + [H], 95.6
- carbamoyl: CCCC(O)CC(N)=O, CCCC(O)[CH]C(N)=O + [H], 95.7
- methoxycarbonyl: CCCC(O)CC(=O)OC, CCCC(O)[CH]C(=O)OC + [H], 96.4
- carboxy: CCCC(O)CC(=O)O, CCCC(O)[CH]C(=O)O + [H], 96.7
- methoxy: CCCC(O)COC, CCCC(O)[CH]OC + [H], 97.0
- tert-butyl: CCCC(O)CC(C)(C)C, CCCC(O)[CH]C(C)(C)C + [H], 98.5
- methyl: CCCC(O)CC, C[CH]C(O)CCC + [H], 99.0
- benzyl: CCCC(O)CCc1ccccc1, CCCC(O)[CH]Cc1ccccc1 + [H], 99.6
- acetoxy: CCCC(O)COC(C)=O, CCCC(O)[CH]OC(C)=O + [H], 99.8
- aminomethyl: CCCC(O)CCN, CCCC(O)[CH]CN + [H], 101.0
- fluoro: CCCC(O)CF, CCCC(O)[CH]F + [H], 101.1
- bromo: CCCC(O)CBr, CCCC(O)[CH]Br + [H], 101.2
- trifluoromethyl: CCCC(O)CC(F)(F)F, CCCC(O)[CH]C(F)(F)F + [H], 103.2

- benzyl: CC(=O)Nc1cccc(Cc2ccccc2)n1, CC(=O)Nc1c[c]cc(Cc2ccccc2)n1 + [H], 111.8
- aminomethyl: CC(=O)Nc1cccc(CN)n1, CC(=O)Nc1c[c]cc(CN)n1 + [H], 111.9
- tert-butyl: CC(=O)Nc1cccc(C(C)(C)C)n1, CC(=O)Nc1c[c]cc(C(C)(C)C)n1 + [H], 112.1
- dimethylamino: CC(=O)Nc1cccc(N(C)C)n1, CC(=O)Nc1c[c]cc(N(C)C)n1 + [H], 112.1
- isopropyl: CC(=O)Nc1cccc(C(C)C)n1, CC(=O)Nc1c[c]cc(C(C)C)n1 + [H], 112.2
- phenyl: CC(=O)Nc1cccc(-c2ccccc2)n1, CC(=O)Nc1c[c]cc(-c2ccccc2)n1 + [H], 112.4
- vinyl: C=Cc1cccc(NC(C)=O)n1, C=Cc1c[c]cc(NC(C)=O)n1 + [H], 112.4
- acetyl: CC(=O)Nc1cccc(C(C)=O)n1, CC(=O)Nc1c[c]cc(C(C)=O)n1 + [H], 112.5
- mercapto: CC(=O)Nc1cccc(S)n1, CC(=O)Nc1c[c]cc(S)n1 + [H], 112.5
- hydroxymethyl: CC(=O)Nc1cccc(CO)n1, CC(=O)Nc1c[c]cc(CO)n1 + [H], 112.5
- formyl: CC(=O)Nc1cccc(C=O)n1, CC(=O)Nc1c[c]cc(C=O)n1 + [H], 112.6
- acetamido: CC(=O)Nc1cccc(NC(C)=O)n1, CC(=O)Nc1c[c]cc(NC(C)=O)n1 + [H], 112.6
- methoxy: COc1cccc(NC(C)=O)n1, COc1c[c]cc(NC(C)=O)n1 + [H], 112.6
- bromo: CC(=O)Nc1cccc(Br)n1, CC(=O)Nc1c[c]cc(Br)n1 + [H], 112.6
- methoxycarbonyl: COC(=O)c1cccc(NC(C)=O)n1, COC(=O)c1c[c]cc(NC(C)=O)n1 + [H], 112.7
- chloro: CC(=O)Nc1cccc(Cl)n1, CC(=O)Nc1c[c]cc(Cl)n1 + [H], 112.8
- carboxy: CC(=O)Nc1cccc(C(=O)O)n1, CC(=O)Nc1c[c]cc(C(=O)O)n1 + [H], 112.9
- acetoxy: CC(=O)Nc1cccc(OC(C)=O)n1, CC(=O)Nc1c[c]cc(OC(C)=O)n1 + [H], 112.9
- trifluoromethyl: CC(=O)Nc1cccc(C(F)(F)F)n1, CC(=O)Nc1c[c]cc(C(F)(F)F)n1 + [H], 113.0
- fluoro: CC(=O)Nc1cccc(F)n1, CC(=O)Nc1c[c]cc(F)n1 + [H], 113.1